Proton affinities of CCCC(N)(O)c1ccc(C)cc1, computed (isolated molecules, 298.15 K, ±2 kJ/mol):

ion formed: atom | proton affinity (kJ/mol)
- CCCC([NH3+])(O)c1ccc(C)cc1: N | 932